**Enthalpies of isomers (computed, gas phase, 298.15 K)**

C13H23NO2 (±0.3 kcal/mol)

isomer,enthalpy above the lowest of these (kcal/mol)
C1CO[C@@H](NC[C@@H]2CC[C@H]3OCC[C@@H]3C2)C1,0.0
C1CO[C@@H](NC[C@@H]2CC[C@H]3OCC[C@H]3C2)C1,0.3
C1CO[C@@H](NC[C@H]2CC[C@@H]3OCC[C@@H]3C2)C1,0.5
C1CO[C@@H](NC[C@@H]2CC[C@@H]3OCC[C@H]3C2)C1,2.3

C9H8F3N (±0.6 kcal/mol)

isomer,enthalpy above the lowest of these (kcal/mol)
CC(=N)c1ccc(C(F)(F)F)cc1,0.0
N/C=C\c1ccc(C(F)(F)F)cc1,4.0
N=CCc1ccc(C(F)(F)F)cc1,5.9
Fc1ccc(/C=N/CC(F)F)cc1,17.2
FC(F)(F)c1cccnc1C1CC1,17.8
FC(F)(F)c1cnccc1C1CC1,20.5